## Computed bonds broken and formed (gas phase, 298.15 K, bond dissociation enthalpies in kJ/mol, from a machine-learned potential, ±2 kJ/mol)

CS(=O)(=O)C1CCN(N)C(=O)C1 + bromine, BrBr → CS(=O)(=O)C1CCN(Br)C(=O)C1 + NBr; broken N-N in CS(=O)(=O)C1CCN(N)C(=O)C1 319, Br-Br in bromine, BrBr 192; formed N-Br in CS(=O)(=O)C1CCN(Br)C(=O)C1 226, N-Br in NBr 218; ΔH 511 - 444 = 67 kJ/mol